Isomers of C13H24N2, computed (isolated molecules, 298.15 K, from a machine-learned potential, ±1 kJ/mol)

isomer: enthalpy above the lowest of these (kJ/mol)
- C1CC[C@@H]2CN[C@H]3CNCC[C@@H]3[C@@H]2CC1: 16
- C1CC[C@@H]2CN[C@@H]3CNCC[C@@H]3[C@@H]2CC1: 34
- C1CC[C@@H]2CN[C@@H]3CNCC[C@@H]3[C@H]2CC1: 26
- C1CC[C@@H]2CN[C@@H]3CNCC[C@H]3[C@@H]2CC1: 0